## Electron affinities of radicals (computed, gas phase, 298.15 K, ±1.9 kJ/mol)

radical	anion	electron affinity (kJ/mol)
NC(=O)[CH]CC(N)=O	NC(=O)[CH-]CC(N)=O	198
O=C(O)[CH]CC(=O)Cl	O=C(O)[CH-]CC(=O)Cl	226
O=CC[CH]C(=O)B(O)O	O=CC[CH-]C(=O)B(O)O	254
O=C[CH]CC(=O)B(O)O	O=C[CH-]CC(=O)B(O)O	287
O=C(Cl)[CH]CC(=O)O	O=C(Cl)[CH-]CC(=O)O	306
[O]B(O)C(=O)CCC=O	O=CCCC(=O)B([O-])O	320
[NH]C(=O)CCC(N)=O	[NH-]C(=O)CCC(N)=O	334
[O]C(=O)CCC(=O)Cl	O=C([O-])CCC(=O)Cl	372